Calculated bond lengths and angles (isolated molecules, atoms numbered as in the SMILES, hydrogens last)

O=C(Nc1ccnc(F)c1CCO)[C@H]1CCN[C@H](S)C1

bond: length (Å)
- O1=C2: 1.215
- C2-N3: 1.373
- N3-C4: 1.396
- C4:C5: 1.399
- C5:C6: 1.381
- C6:N7: 1.341
- N7:C8: 1.305
- C8-F9: 1.343
- C8:C10: 1.392
- C10-C11: 1.505
- C11-C12: 1.517
- C12-O13: 1.428
- C2-C14: 1.516
- C14-C15: 1.533
- C15-C16: 1.519
- C16-N17: 1.460
- N17-C18: 1.436
- C18-S19: 1.871
- C18-C20: 1.521
- C10:C4: 1.401
- C20-C14: 1.524
- N3-H21: 1.011
- C5-H22: 1.076
- C6-H23: 1.081
- C11-H24: 1.088
- C11-H25: 1.092
- C12-H26: 1.091
- C12-H27: 1.092
- O13-H28: 0.958
- C14-H29: 1.094
- C15-H30: 1.091
- C15-H31: 1.091
- C16-H32: 1.099
- C16-H33: 1.089
- N17-H34: 1.010
- C18-H35: 1.087
- S19-H36: 1.338
- C20-H37: 1.090
- C20-H38: 1.091

angle: value (degrees)
- O1-C2-N3: 124.1
- O1-C2-C14: 122.6
- N3-C2-C14: 113.2
- C2-N3-C4: 127.4
- N3-C4-C5: 122.7
- N3-C4-C10: 118.1
- C5-C4-C10: 119.2
- C4-C5-C6: 118.3
- C5-C6-N7: 124.1
- C6-N7-C8: 115.5
- N7-C8-F9: 115.3
- N7-C8-C10: 127.7
- F9-C8-C10: 116.9
- C8-C10-C11: 120.7

O=C(Nc1ccnc(/N=C/c2ccccc2)c1)N1CCCCC1

bond: length (Å)
- O1=C2: 1.216
- C2-N3: 1.386
- N3-C4: 1.392
- C4:C5: 1.395
- C5:C6: 1.390
- C6:N7: 1.332
- N7:C8: 1.336
- C8-N9: 1.413
- N9=C10: 1.279
- C10-C11: 1.464
- C11:C12: 1.395
- C12:C13: 1.391
- C13:C14: 1.389
- C14:C15: 1.395
- C15:C16: 1.386
- C8:C17: 1.388
- C2-N18: 1.379
- N18-C19: 1.459
- C19-C20: 1.522
- C20-C21: 1.523
- C21-C22: 1.524
- C22-C23: 1.520
- C17:C4: 1.395
- C23-N18: 1.459
- C16:C11: 1.399
- N3-H24: 1.003
- C5-H25: 1.075
- C6-H26: 1.083
- C10-H27: 1.091
- C12-H28: 1.082
- C13-H29: 1.081
- C14-H30: 1.081
- C15-H31: 1.081
- C16-H32: 1.080
- C17-H33: 1.082
- C19-H34: 1.086
- C19-H35: 1.098
- C20-H36: 1.091
- C20-H37: 1.092
- C21-H38: 1.090
- C21-H39: 1.094
- C22-H40: 1.092
- C22-H41: 1.090
- C23-H42: 1.085
- C23-H43: 1.097

angle: value (degrees)
- O1-C2-N3: 122.7
- O1-C2-N18: 122.9
- N3-C2-N18: 114.3
- C2-N3-C4: 126.8
- N3-C4-C5: 124.8
- N3-C4-C17: 117.3
- C5-C4-C17: 117.9
- C4-C5-C6: 117.6
- C5-C6-N7: 125.3
- C6-N7-C8: 116.5
- N7-C8-N9: 120.8
- N7-C8-C17: 123.2
- N9-C8-C17: 116.0
- C8-N9-C10: 117.7

O=C(Nc1ccnc(/N=C\c2ccccc2)c1)N1CCCCC1

bond: length (Å)
- O1=C2: 1.217
- C2-N3: 1.387
- N3-C4: 1.394
- C4:C5: 1.397
- C5:C6: 1.386
- C6:N7: 1.337
- N7:C8: 1.332
- C8-N9: 1.407
- N9=C10: 1.274
- C10-C11: 1.479
- C11:C12: 1.399
- C12:C13: 1.389
- C13:C14: 1.392
- C14:C15: 1.390
- C15:C16: 1.389
- C8:C17: 1.392
- C2-N18: 1.378
- N18-C19: 1.461
- C19-C20: 1.523
- C20-C21: 1.526
- C21-C22: 1.526
- C22-C23: 1.525
- C17:C4: 1.392
- C23-N18: 1.460
- C16:C11: 1.397
- N3-H24: 1.003
- C5-H25: 1.075
- C6-H26: 1.083
- C10-H27: 1.089
- C12-H28: 1.080
- C13-H29: 1.081
- C14-H30: 1.081
- C15-H31: 1.081
- C16-H32: 1.083
- C17-H33: 1.082
- C19-H34: 1.085
- C19-H35: 1.093
- C20-H36: 1.092
- C20-H37: 1.091
- C21-H38: 1.094
- C21-H39: 1.090
- C22-H40: 1.093
- C22-H41: 1.091
- C23-H42: 1.093
- C23-H43: 1.086

angle: value (degrees)
- O1-C2-N3: 122.8
- O1-C2-N18: 122.9
- N3-C2-N18: 114.3
- C2-N3-C4: 126.4
- N3-C4-C5: 124.4
- N3-C4-C17: 117.5
- C5-C4-C17: 118.1
- C4-C5-C6: 117.5
- C5-C6-N7: 125.5
- C6-N7-C8: 116.0
- N7-C8-N9: 116.9
- N7-C8-C17: 123.9
- N9-C8-C17: 119.2
- C8-N9-C10: 121.3